**Calculated electron affinities of radicals (gas phase, 298.15 K, from a machine-learned potential, ±0.5 kcal/mol)**

radical: anion; electron affinity (kcal/mol)
[CH2]C(=O)CC=NCc1ccccc1: [CH2-]C(=O)CC=NCc1ccccc1; 50.4
CC(=O)[CH]C=NCc1ccccc1: CC(=O)[CH-]C=NCc1ccccc1; 55.8
FC[N]c1cccc(F)c1: FC[N-]c1cccc(F)c1; 53.6
[C]#Cc1cccc2cc(C#N)[nH]c12: [C-]#Cc1cccc2cc(C#N)[nH]c12; 83.6
C#Cc1cccc2c1[N]C(C#N)=C2: C#Cc1cccc2cc(C#N)[n-]c12; 78.0
CC(C)c1cccc([S])n1: CC(C)c1cccc([S-])n1; 60.1
CCC1CO[C](C=O)C1: CCC1CO[C-](C=O)C1; 25.7
C=C(C)C(=O)[CH]C(=O)S(C)=O: C=C(C)C(=O)[CH-]C(=O)S(C)=O; 80.5
[CH2]S(=O)C(=O)CC(=O)C(=C)C: C=C(C)C(=O)CC(=O)S([CH2-])=O; 56.1